## Isomers of C5H7NO2, computed (gas phase, 298.15 K, ±1.5 kJ/mol)

| isomer | relative enthalpy (kJ/mol) |
| --- | --- |
| C#CCC(=O)NCO | 54.0 |
| Nc1ccc(CO)o1 | 0.0 |